Calculated geometry (gas phase, Å, at the energy minimum):

21
C6H12O2S
H -1.6175 -2.5474 -1.1408
H -0.4477 0.1027 1.1404
H -1.4889 -1.9689 1.3557
C 0.3743 -2.0770 -0.5903
H 0.2568 3.5144 2.0431
H -0.5780 2.7385 0.6802
S 1.5214 1.6984 1.2232
C -1.7336 -1.2492 0.5658
C 0.3819 3.0884 1.0506
C 1.4458 -0.0189 -0.8770
O 1.1613 -1.0297 -0.0196
H 1.9302 1.9856 -1.1835
C 1.6405 1.2344 -0.4615
H -1.1810 -0.8727 -1.4678
H 1.5484 -0.2950 -1.9219
H -2.8157 -1.2497 0.4473
C -1.0817 -1.6821 -0.7416
H 0.8060 -2.3698 -1.5516
O -1.3947 0.0655 0.9597
H 0.4745 -2.9115 0.1016
H 0.7977 3.8439 0.3880
SMILES: CS/C=C\OCCCO

34
C9H22O2Si
H 0.3445 -0.4627 1.4144
H -1.7605 -0.6865 -1.4942
C -1.9848 1.5096 1.9246
H -1.2252 -2.5410 -2.1644
C 0.4537 -1.8926 -0.9202
H -1.3087 2.5990 -1.0803
H 1.7568 2.9228 1.8491
H 2.4479 -1.6040 -0.0970
C 1.9775 -1.9563 -1.0145
H 0.1105 -1.8012 -3.0703
H -1.0158 3.9457 0.0087
C -0.6018 3.0027 -0.3535
O 0.4544 0.2857 -1.8407
H 1.5582 0.3910 0.4836
C -0.0106 -0.4269 -0.7116
H 0.3637 3.5778 2.7090
C 0.4839 0.2235 0.5756
H 2.2885 -2.9902 -1.1688
H -1.0884 -2.6535 0.4100
H 0.5099 -2.5508 1.1595
H 2.3446 -1.3568 -1.8449
C -0.0203 -2.7741 0.2346
H -2.6754 1.0253 1.2364
H -2.4349 2.4393 2.2768
H 0.2594 -3.4336 -2.4120
H 0.3343 3.2427 -0.8632
C -0.1396 -2.4370 -2.2237
H 1.0181 2.0066 3.1614
O -1.4268 -0.3462 -0.6594
H 0.2152 1.2076 -1.7152
C 0.8054 2.6611 2.3146
H 0.1716 -3.8199 -0.0073
H -1.8568 0.8556 2.7889
Si -0.3487 1.8374 1.0940
SMILES: CC(C)(C)C(O)(O)C[Si](C)(C)C

12
C3H4N4O
O -3.0060 -0.3068 -0.3663
N 2.3057 1.1384 -0.2877
H -3.5443 0.3198 -0.8552
C -0.8790 -0.4977 0.1477
H -1.1758 -1.4075 0.6585
H 1.7277 -1.5541 1.3034
H 0.4670 1.6925 -0.9820
N 2.7059 0.1256 0.4273
C 1.6326 -0.6569 0.7198
N -1.7284 0.2343 -0.4658
N 0.9844 1.0103 -0.4555
C 0.5102 -0.0979 0.1558
SMILES: O/N=C/c1cnn[nH]1

12
C3H4N4O
C 0.2568 1.2931 -1.2836
H 0.5181 0.3058 1.6704
N 1.0006 1.9923 0.6227
C 0.0252 0.2691 -0.3889
H -0.9177 -1.2481 -1.6068
N 0.8499 2.3223 -0.6336
N -0.7919 -1.9701 0.2348
N 0.5094 0.7640 0.7760
C -0.5829 -1.0242 -0.6038
O -0.3398 -1.6308 1.5181
H -0.5583 -2.4136 2.0281
H 0.0305 1.3402 -2.3334
SMILES: O/N=C\c1cnn[nH]1